## Calculated conformers (gas phase, atoms numbered as in the SMILES, hydrogens last, ±0.1 kcal/mol)

### C=C[C@@H]1C(=O)N[C@H]1C=O

| conformer | shape | relative energy (kcal/mol) |
| --- | --- | --- |
| 1 | C1-C2-C3-C4 -127°; N6-C7-C8-O9 -5° | 0.00 |
| 2 | C1-C2-C3-C4 -130°; N6-C7-C8-O9 -146° | 0.14 |
| 3 | C1-C2-C3-C4 120°; N6-C7-C8-O9 -5° | 0.60 |

### C=C[C@@H]1C(=O)N[C@@H]1CC(=O)O

| conformer | shape | relative energy (kcal/mol) |
| --- | --- | --- |
| 1 | C1-C2-C3-C4 -9°; N6-C7-C8-C9 64°; C7-C8-C9-O10 -6°; C8-C9-O11-H20 179° | 0.00 |
| 2 | C1-C2-C3-C4 -133°; N6-C7-C8-C9 66°; C7-C8-C9-O10 -4°; C8-C9-O11-H20 179° | 0.46 |
| 3 | C1-C2-C3-C4 -5°; N6-C7-C8-C9 -177°; C7-C8-C9-O10 6°; C8-C9-O11-H20 -179° | 0.77 |
| 4 | C1-C2-C3-C4 -145°; N6-C7-C8-C9 -174°; C7-C8-C9-O10 -14°; C8-C9-O11-H20 179° | 1.68 |